**Computed proton affinities (isolated molecules, 298.15 K, machine-learned potential, ±2 kJ/mol)**

CCC(Br)CC(=O)O:

ion formed,atom,proton affinity (kJ/mol)
CCC(Br)CC(O)=[OH+],O,819.6

O=CC(O)C(O)c1ccc([N+](=O)[O-])cc1:

ion formed,atom,proton affinity (kJ/mol)
O=[N+]([O-])c1ccc(C(O)C(O)C=[OH+])cc1,O,789.1
O=CC(O)C([OH2+])c1ccc([N+](=O)[O-])cc1,O,787.0
O=CC([OH2+])C(O)c1ccc([N+](=O)[O-])cc1,O,783.3